**Enthalpies of homolysis, computed (gas phase, 298.15 K, some bonds left out, from a machine-learned potential, ±0.5 kcal/mol)**

CC(C)C1=CC1:

bond: radicals formed; enthalpy of homolysis (kcal/mol)
C-C: [CH3] + C[CH]C1=CC1; 73.0
C-H: C[C](C)C1=CC1 + [H]; 81.1
C-H: CC(C)C1=C[CH]1 + [H]; 99.2
C-C: C[CH]C + [C]1=CC1; 100.1
C-H: [CH2]C(C)C1=CC1 + [H]; 102.3
C-H: CC(C)C1=[C]C1 + [H]; 108.3

C=CC1CCN(OC(C)=O)C1:

N-O: C=CC1CC[N]C1 + CC([O])=O; 50.7
C-O: C=CC1CCN([O])C1 + C[C]=O; 64.1
C-H: C=C[C]1CCN(OC(C)=O)C1 + [H]; 82.4
C-C: C=CC1CCN(O[C]=O)C1 + [CH3]; 91.0
C-H: C=CC1[CH]N(OC(C)=O)CC1 + [H]; 92.9
C-H: C=CC1C[CH]N(OC(C)=O)C1 + [H]; 92.9
C-H: C=CC1[CH]CN(OC(C)=O)C1 + [H]; 97.9
C-C: [CH]=C + CC(=O)ON1C[CH]CC1; 98.2
C-H: [CH2]C(=O)ON1CCC(C=C)C1 + [H]; 98.4
C-H: C=[C]C1CCN(OC(C)=O)C1 + [H]; 108.3
C-H: [CH]=CC1CCN(OC(C)=O)C1 + [H]; 111.8

CC(=O)N1CCOC(Br)C1:

C-Br: CC(=O)N1C[CH]OCC1 + [Br]; 71.8
C-C: [CH3] + O=[C]N1CCOC(Br)C1; 88.0
C-N: C[C]=O + BrC1C[N]CCO1; 92.4
C-H: CC(=O)N1[CH]COC(Br)C1 + [H]; 94.2
C-H: CC(=O)N1CCO[C](Br)C1 + [H]; 98.9
C-H: [CH2]C(=O)N1CCOC(Br)C1 + [H]; 99.4
C-H: CC(=O)N1C[CH]OC(Br)C1 + [H]; 99.7